Conformers (calculated, gas phase, atoms numbered as in the SMILES, hydrogens last, ±0.1 kcal/mol):

**C=C[C@H](O)C[C@@H](C=C)SC**

conformer	shape	energy above the lowest (kcal/mol)
1	C1-C2-C3-O4 -120°; C2-C3-O4-H15 55°; C2-C3-C5-C6 -180°; C3-C5-C6-C7 64°; C5-C6-C7-C8 -126°	0.00
2	C1-C2-C3-O4 3°; C2-C3-O4-H15 179°; C2-C3-C5-C6 -162°; C3-C5-C6-C7 174°; C5-C6-C7-C8 11°	0.36
3	C1-C2-C3-O4 -4°; C2-C3-O4-H15 -59°; C2-C3-C5-C6 -174°; C3-C5-C6-C7 68°; C5-C6-C7-C8 -125°	0.76
4	C1-C2-C3-O4 13°; C2-C3-O4-H15 59°; C2-C3-C5-C6 -51°; C3-C5-C6-C7 -180°; C5-C6-C7-C8 -127°	1.24
5	C1-C2-C3-O4 8°; C2-C3-O4-H15 60°; C2-C3-C5-C6 -174°; C3-C5-C6-C7 69°; C5-C6-C7-C8 -117°	2.11

**CC(=O)C[C@H]1CCCO1**

conformer	shape	energy above the lowest (kcal/mol)
1	C1-C2-C4-C5 -176°; C2-C4-C5-C6 68°	0.00
2	C1-C2-C4-C5 -95°; C2-C4-C5-C6 -56°	0.02
3	C1-C2-C4-C5 -179°; C2-C4-C5-C6 70°	0.23
4	C1-C2-C4-C5 -97°; C2-C4-C5-C6 -63°	0.25
5	C1-C2-C4-C5 -38°; C2-C4-C5-C6 -172°	0.87

**NS(=O)(=O)[C@]1(O)OC[C@H](C(=O)O)CC[C@H]1CCl**

conformer	shape	energy above the lowest (kcal/mol)
1	H18-N1-S2-O3 113°; N1-S2-C5-O6 54°; S2-C5-O6-H20 -60°; C8-C9-C10-O11 134°; C9-C10-O12-H24 -179°	0.00
2	H18-N1-S2-O3 -51°; N1-S2-C5-O6 58°; S2-C5-O6-H20 -98°; C8-C9-C10-O11 -13°; C9-C10-O12-H24 178°	0.80
3	H18-N1-S2-O3 16°; N1-S2-C5-O6 162°; S2-C5-O6-H20 -54°; C8-C9-C10-O11 145°; C9-C10-O12-H24 -178°; hydrogen bond O6-H···O4 2.26 Å	1.77
4	H18-N1-S2-O3 104°; N1-S2-C5-O6 57°; S2-C5-O6-H20 -51°; C8-C9-C10-O11 8°; C9-C10-O12-H24 -179°	1.83